Bond strengths, computed (gas phase, 298.15 K, some bonds left out, from a machine-learned potential, ±0.5 kcal/mol)

**COCC(=O)Br**

| bond | radicals formed | bond dissociation enthalpy (kcal/mol) |
| --- | --- | --- |
| C-O | methyl radical, [CH3] + [O]CC(=O)Br | 86.0 |
| C-O | methoxy radical, C[O] + [CH2]C(=O)Br | 79.6 |
| C-Br | COC[C]=O + bromine atom, [Br] | 69.3 |
| C-H | [CH2]OCC(=O)Br + hydrogen atom, [H] | 98.0 |
| C-H | CO[CH]C(=O)Br + hydrogen atom, [H] | 85.9 |

**COC(=O)N1CCOC(S(C)(=O)=O)C1**

| bond | radicals formed | bond dissociation enthalpy (kcal/mol) |
| --- | --- | --- |
| C-O | methyl radical, [CH3] + CS(=O)(=O)C1CN(C([O])=O)CCO1 | 87.9 |
| C-O | methoxy radical, C[O] + CS(=O)(=O)C1CN([C]=O)CCO1 | 99.9 |
| C-N | CO[C]=O + CS(=O)(=O)C1C[N]CCO1 | 97.6 |
| C-S | COC(=O)N1C[CH]OCC1 + C[S](=O)=O | 67.8 |
| C-S | COC(=O)N1CCOC([S](=O)=O)C1 + methyl radical, [CH3] | 70.2 |
| C-H | [CH2]OC(=O)N1CCOC(S(C)(=O)=O)C1 + hydrogen atom, [H] | 100.0 |
| C-H | COC(=O)N1[CH]COC(S(C)(=O)=O)C1 + hydrogen atom, [H] | 95.1 |
| C-H | COC(=O)N1C[CH]OC(S(C)(=O)=O)C1 + hydrogen atom, [H] | 98.8 |
| C-H | COC(=O)N1CCO[C](S(C)(=O)=O)C1 + hydrogen atom, [H] | 96.4 |
| C-H | COC(=O)N1[CH]C(S(C)(=O)=O)OCC1 + hydrogen atom, [H] | 91.7 |

**CC(CN)OO**

| bond | radicals formed | bond dissociation enthalpy (kcal/mol) |
| --- | --- | --- |
| C-N | [CH2]C(C)OO + amino radical, [NH2] | 88.5 |
| C-O | C[CH]CN + [O]O | 73.9 |
| O-O | CC([O])CN + hydroxyl radical, [OH] | 45.8 |
| C-H | [CH2]C(CN)OO + hydrogen atom, [H] | 102.6 |
| C-H | CC([CH]N)OO + hydrogen atom, [H] | 92.3 |
| N-H | CC(C[NH])OO + hydrogen atom, [H] | 102.2 |
| O-H | CC(CN)O[O] + hydrogen atom, [H] | 86.4 |

**Cc1cccc(S(=O)(=O)NCC(F)(F)F)c1**

| bond | radicals formed | bond dissociation enthalpy (kcal/mol) |
| --- | --- | --- |
| C-C | methyl radical, [CH3] + O=S(=O)(NCC(F)(F)F)c1c[c]ccc1 | 104.2 |
| C-S | Cc1c[c]ccc1 + O=[S](=O)NCC(F)(F)F | 85.5 |
| N-S | Cc1cccc([S](=O)=O)c1 + [NH]CC(F)(F)F | 73.5 |
| C-N | Cc1cccc(S([NH])(=O)=O)c1 + [CH2]C(F)(F)F | 89.2 |
| C-C | [CH2]NS(=O)(=O)c1cccc(C)c1 + F[C](F)F | 93.3 |
| C-F | Cc1cccc(S(=O)(=O)NC[C](F)F)c1 + fluorine atom, [F] | 126.7 |
| C-H | [CH2]c1cccc(S(=O)(=O)NCC(F)(F)F)c1 + hydrogen atom, [H] | 90.2 |
| C-H | Cc1[c]ccc(S(=O)(=O)NCC(F)(F)F)c1 + hydrogen atom, [H] | 113.0 |
| C-H | Cc1c[c]cc(S(=O)(=O)NCC(F)(F)F)c1 + hydrogen atom, [H] | 113.1 |
| C-H | Cc1cc[c]c(S(=O)(=O)NCC(F)(F)F)c1 + hydrogen atom, [H] | 114.5 |
| N-H | Cc1cccc(S(=O)(=O)[N]CC(F)(F)F)c1 + hydrogen atom, [H] | 101.8 |
| C-H | Cc1cccc(S(=O)(=O)N[CH]C(F)(F)F)c1 + hydrogen atom, [H] | 95.4 |
| C-H | Cc1[c]c(S(=O)(=O)NCC(F)(F)F)ccc1 + hydrogen atom, [H] | 113.9 |

**N#Cc1cscc1CO**

| bond | radicals formed | bond dissociation enthalpy (kcal/mol) |
| --- | --- | --- |
| C-C | [C]#N + OCc1[c]csc1 | 137.1 |
| C-C | N#Cc1[c]csc1 + [CH2]O | 104.2 |
| C-O | [CH2]c1cscc1C#N + hydroxyl radical, [OH] | 81.8 |
| C-H | N#Cc1[c]scc1CO + hydrogen atom, [H] | 119.3 |
| C-H | N#Cc1cs[c]c1CO + hydrogen atom, [H] | 119.6 |
| C-H | N#Cc1cscc1[CH]O + hydrogen atom, [H] | 83.4 |
| O-H | N#Cc1cscc1C[O] + hydrogen atom, [H] | 105.4 |